# Calculated vibrations (gas phase, harmonic)

## C[C@@]1(C(F)(F)NNCCO)CC[C@@H]1C(N)=O, C9H17F2N3O2

Vibrational wavenumbers, cm⁻¹: 40, 47, 66, 73, 94, 124, 147, 179, 194, 214, 248, 260, 270, 280, 301, 308, 350, 387, 401, 422, 477, 494, 526, 532, 539, 585, 614, 633, 653, 728, 758, 794, 809, 856, 870, 913, 932, 967, 982, 986, 996, 1015, 1035, 1053, 1094, 1108, 1118, 1130, 1132, 1170, 1185, 1206, 1230, 1245, 1254, 1276, 1279, 1289, 1303, 1321, 1367, 1382, 1409, 1412, 1418, 1461, 1486, 1491, 1502, 1505, 1510, 1512, 1520, 1548, 1628, 1740, 3014, 3027, 3040, 3056, 3074, 3083, 3084, 3094, 3118, 3128, 3131, 3152, 3465, 3502, 3606, 3746, 3748
Zero-point energy: 7.529 eV
Entropy at 298.15 K (vibrations below 60 cm^-1 counted as 60): 539.6 J/(mol K)
Rotational constants (GHz): 0.872, 0.369, 0.336

## C[C@@]1(C(F)(F)NNCCO)CC[C@H]1C(N)=O, C9H17F2N3O2

Vibrational wavenumbers, cm⁻¹: 32, 39, 56, 70, 75, 108, 148, 158, 175, 207, 255, 259, 275, 287, 309, 327, 333, 360, 397, 424, 451, 452, 487, 536, 555, 589, 607, 624, 671, 745, 772, 794, 813, 872, 889, 894, 913, 934, 944, 957, 1002, 1016, 1038, 1071, 1097, 1106, 1124, 1147, 1153, 1161, 1185, 1195, 1234, 1240, 1251, 1264, 1272, 1283, 1295, 1302, 1360, 1389, 1394, 1418, 1424, 1438, 1478, 1486, 1490, 1506, 1511, 1512, 1515, 1547, 1634, 1764, 2985, 3008, 3036, 3081, 3090, 3091, 3094, 3106, 3108, 3130, 3138, 3154, 3502, 3531, 3566, 3712, 3786
Zero-point energy: 7.514 eV
Entropy at 298.15 K (vibrations below 60 cm^-1 counted as 60): 547.2 J/(mol K)
Rotational constants (GHz): 0.765, 0.378, 0.318

## C[C@@]1(C(F)F)[C@@H](/C=N/O)CNC[C@@H]2CSCC[C@@H]21, C12H20F2N2OS

Vibrational wavenumbers, cm⁻¹: 52, 68, 91, 98, 116, 158, 161, 180, 216, 232, 254, 269, 286, 301, 313, 330, 345, 359, 364, 382, 402, 420, 435, 466, 477, 540, 556, 589, 624, 670, 692, 721, 742, 778, 785, 801, 846, 876, 921, 938, 944, 956, 964, 972, 986, 1010, 1038, 1057, 1080, 1092, 1109, 1111, 1124, 1142, 1158, 1164, 1183, 1208, 1224, 1237, 1248, 1260, 1280, 1292, 1319, 1326, 1341, 1351, 1362, 1366, 1385, 1390, 1394, 1406, 1408, 1412, 1420, 1444, 1447, 1475, 1482, 1487, 1490, 1505, 1510, 1515, 1525, 1696, 3007, 3020, 3027, 3032, 3044, 3045, 3052, 3056, 3060, 3070, 3089, 3095, 3106, 3122, 3131, 3134, 3144, 3153, 3561, 3842
Zero-point energy: 8.799 eV
Entropy at 298.15 K (vibrations below 60 cm^-1 counted as 60): 544.3 J/(mol K)
Rotational constants (GHz): 0.538, 0.295, 0.270

## C[C@@]1(C(F)F)[C@@H](/C=N/O)CNC[C@H]2CSCC[C@@H]21, C12H20F2N2OS

Vibrational wavenumbers, cm⁻¹: 44, 59, 67, 84, 124, 144, 156, 178, 187, 215, 230, 250, 266, 280, 304, 314, 333, 355, 387, 392, 408, 418, 433, 462, 502, 517, 524, 564, 608, 636, 681, 689, 728, 757, 824, 836, 860, 898, 918, 939, 956, 972, 983, 986, 1010, 1021, 1041, 1058, 1063, 1094, 1097, 1104, 1131, 1146, 1159, 1168, 1200, 1202, 1207, 1233, 1254, 1261, 1278, 1292, 1303, 1306, 1325, 1335, 1340, 1354, 1372, 1387, 1392, 1401, 1404, 1410, 1421, 1443, 1446, 1475, 1488, 1494, 1497, 1503, 1507, 1518, 1523, 1696, 2991, 3032, 3033, 3043, 3049, 3050, 3058, 3062, 3073, 3078, 3084, 3100, 3106, 3107, 3111, 3114, 3120, 3144, 3521, 3842
Zero-point energy: 8.775 eV
Entropy at 298.15 K (vibrations below 60 cm^-1 counted as 60): 555.1 J/(mol K)
Rotational constants (GHz): 0.644, 0.265, 0.221

## C[C@@]1(C(F)F)[C@@H](/C=N\O)CNC[C@@H]2CSCC[C@@H]21, C12H20F2N2OS

Vibrational wavenumbers, cm⁻¹: 36, 43, 80, 94, 129, 142, 174, 187, 215, 230, 266, 275, 276, 287, 296, 334, 336, 348, 361, 394, 404, 428, 453, 460, 524, 567, 585, 624, 636, 676, 683, 722, 737, 792, 808, 830, 864, 872, 909, 917, 922, 948, 968, 973, 1000, 1012, 1035, 1057, 1074, 1096, 1100, 1107, 1130, 1146, 1160, 1178, 1195, 1212, 1224, 1240, 1254, 1266, 1282, 1301, 1321, 1326, 1335, 1340, 1352, 1360, 1367, 1383, 1391, 1397, 1405, 1413, 1417, 1431, 1440, 1466, 1474, 1485, 1490, 1508, 1512, 1518, 1532, 1710, 2981, 2992, 3013, 3033, 3037, 3045, 3051, 3054, 3068, 3072, 3078, 3094, 3098, 3107, 3111, 3129, 3157, 3173, 3553, 3849
Zero-point energy: 8.799 eV
Entropy at 298.15 K (vibrations below 60 cm^-1 counted as 60): 545.1 J/(mol K)
Rotational constants (GHz): 0.636, 0.271, 0.236

## C[C@@]1(C(F)F)[C@@H]2CCSC[C@H]2CNC[C@@H]1/C=N/O, C12H20F2N2OS

Vibrational wavenumbers, cm⁻¹: 42, 58, 61, 77, 87, 146, 173, 188, 214, 232, 234, 247, 277, 283, 294, 316, 319, 343, 346, 386, 404, 421, 426, 456, 494, 497, 514, 554, 601, 666, 675, 724, 762, 783, 793, 814, 853, 896, 923, 953, 963, 971, 972, 1001, 1012, 1032, 1041, 1074, 1079, 1083, 1112, 1122, 1133, 1152, 1160, 1174, 1187, 1206, 1212, 1233, 1244, 1268, 1281, 1291, 1302, 1308, 1328, 1335, 1351, 1361, 1369, 1381, 1385, 1397, 1413, 1415, 1430, 1439, 1444, 1480, 1482, 1489, 1495, 1500, 1505, 1522, 1527, 1700, 2964, 2971, 3005, 3027, 3034, 3053, 3055, 3060, 3063, 3065, 3082, 3086, 3111, 3125, 3127, 3136, 3159, 3160, 3552, 3845
Zero-point energy: 8.777 eV
Entropy at 298.15 K (vibrations below 60 cm^-1 counted as 60): 558.3 J/(mol K)
Rotational constants (GHz): 0.564, 0.250, 0.237